Computed conformers (gas phase, atoms numbered as in the SMILES, hydrogens last, ±0.4 kJ/mol):

**O=[N+]([O-])c1ccc(/C=C(/O)CC2CCC2)cc1**

conformer	shape	energy above the lowest (kJ/mol)
1	O1-N2-C4-C5 -1°; C6-C7-C8-C9 -137°; C8-C9-O10-H21 3°; C8-C9-C11-C12 117°; C9-C11-C12-C13 -65°	0.00
2	O1-N2-C4-C5 -179°; C6-C7-C8-C9 -48°; C8-C9-O10-H21 -2°; C8-C9-C11-C12 -110°; C9-C11-C12-C13 67°	0.13
3	O1-N2-C4-C5 1°; C6-C7-C8-C9 143°; C8-C9-O10-H21 -4°; C8-C9-C11-C12 -127°; C9-C11-C12-C13 179°	3.18
4	O1-N2-C4-C5 1°; C6-C7-C8-C9 -138°; C8-C9-O10-H21 3°; C8-C9-C11-C12 120°; C9-C11-C12-C13 76°	3.18
5	O1-N2-C4-C5 2°; C6-C7-C8-C9 -46°; C8-C9-O10-H21 175°; C8-C9-C11-C12 -112°; C9-C11-C12-C13 66°	5.45

**O=[N+]([O-])c1ccc(/C=C(\O)C[SiH3])cc1**

conformer	shape	energy above the lowest (kJ/mol)
1	O1-N2-C4-C5 -180°; C6-C7-C8-C9 -141°; C8-C9-O10-H18 8°; C8-C9-C11-Si12 119°	0.00
2	O1-N2-C4-C5 1°; C6-C7-C8-C9 -141°; C8-C9-O10-H18 7°; C8-C9-C11-Si12 -103°	0.09

**O=[N+]([O-])c1ccc(/C=C(\O)Cc2ccco2)cc1**

conformer	shape	energy above the lowest (kJ/mol)
1	O1-N2-C4-C5 -1°; C6-C7-C8-C9 2°; C8-C9-O10-H22 169°; C8-C9-C11-C12 -127°; C9-C11-C12-C13 109°	0.00
2	O1-N2-C4-C5 -178°; C6-C7-C8-C9 -4°; C8-C9-O10-H22 -166°; C8-C9-C11-C12 134°; C9-C11-C12-C13 104°	1.44
3	O1-N2-C4-C5 1°; C6-C7-C8-C9 3°; C8-C9-O10-H22 166°; C8-C9-C11-C12 -136°; C9-C11-C12-C13 -100°	1.49
4	O1-N2-C4-C5 1°; C6-C7-C8-C9 -4°; C8-C9-O10-H22 -165°; C8-C9-C11-C12 128°; C9-C11-C12-C13 -23°	4.25

**O=[N+]([O-])c1ccc(C/C(O)=C/C(F)F)cc1**

conformer	shape	energy above the lowest (kJ/mol)
1	O1-N2-C4-C5 -179°; C6-C7-C8-C9 -91°; C7-C8-C9-O10 -178°; C8-C9-O10-H21 -179°; C9-C11-C12-F13 -8°	0.00
2	O1-N2-C4-C5 0°; C6-C7-C8-C9 -96°; C7-C8-C9-O10 -68°; C8-C9-O10-H21 177°; C9-C11-C12-F13 -107°	1.38
3	O1-N2-C4-C5 1°; C6-C7-C8-C9 -70°; C7-C8-C9-O10 -63°; C8-C9-O10-H21 178°; C9-C11-C12-F13 117°	1.90
4	O1-N2-C4-C5 1°; C6-C7-C8-C9 122°; C7-C8-C9-O10 -64°; C8-C9-O10-H21 179°; C9-C11-C12-F13 -7°	2.02

**O=[N+]([O-])c1ccc(C/C(O)=C\C(F)F)cc1**

conformer	shape	energy above the lowest (kJ/mol)
1	O1-N2-C4-C5 -1°; C6-C7-C8-C9 -73°; C7-C8-C9-O10 -71°; C8-C9-O10-H21 177°; C9-C11-C12-F13 142°	0.00
2	O1-N2-C4-C5 178°; C6-C7-C8-C9 -82°; C7-C8-C9-O10 -73°; C8-C9-O10-H21 175°; C9-C11-C12-F13 134°	0.32
3	O1-N2-C4-C5 179°; C6-C7-C8-C9 -71°; C7-C8-C9-O10 -59°; C8-C9-O10-H21 15°; C9-C11-C12-F13 -60°	4.79

**O=[N+]([O-])c1ccc(C/C(O)=C/[C@H]2CO2)cc1**

conformer	shape	energy above the lowest (kJ/mol)
1	O1-N2-C4-C5 -1°; C6-C7-C8-C9 -90°; C7-C8-C9-O10 180°; C8-C9-O10-H21 178°; C9-C11-C12-C13 -66°; hydrogen bond O10-H···O14 1.80 Å	0.00
2	O1-N2-C4-C5 0°; C6-C7-C8-C9 -90°; C7-C8-C9-O10 176°; C8-C9-O10-H21 179°; C9-C11-C12-C13 -67°; hydrogen bond O10-H···O14 1.80 Å	0.13
3	O1-N2-C4-C5 -179°; C6-C7-C8-C9 -78°; C7-C8-C9-O10 69°; C8-C9-O10-H21 180°; C9-C11-C12-C13 -65°; hydrogen bond O10-H···O14 1.80 Å	0.56
4	O1-N2-C4-C5 -179°; C6-C7-C8-C9 72°; C7-C8-C9-O10 66°; C8-C9-O10-H21 179°; C9-C11-C12-C13 -65°; hydrogen bond O10-H···O14 1.81 Å	1.15
5	O1-N2-C4-C5 0°; C6-C7-C8-C9 -70°; C7-C8-C9-O10 -66°; C8-C9-O10-H21 176°; C9-C11-C12-C13 -66°; hydrogen bond O10-H···O14 1.82 Å	1.90